**Electron affinities of radicals, computed (gas phase, 298.15 K, from a machine-learned potential, ±0.5 kcal/mol)**

radical	anion	electron affinity (kcal/mol)
CC#CCOC=C[NH]	CC#CCOC=C[NH-]	24.2
[CH2]C(=O)C=COCN	[CH2-]C(=O)C=COCN	43.4
[CH2]C(=O)CCOC=CS	[CH2-]C(=O)CCOC=CS	51.2
CC(=O)[CH]COC=CS	CC(=O)[CH-]COC=CS	57.5
CC(=O)CCOC=C[S]	CC(=O)CCOC=C[S-]	49.7